**Conformers (computed, gas phase, atoms numbered as in the SMILES, hydrogens last, machine-learned potential, ±0.1 kcal/mol)**

N#Cc1ccnc(C[C@@H]2C[C@H]3CCC[C@H]3N2)c1

conformer: shape | ΔE (kcal/mol)
1: N6-C7-C8-C9 -78°; C7-C8-C9-C10 178° | 0.00
2: N6-C7-C8-C9 -82°; C7-C8-C9-C10 178° | 0.00
3: N6-C7-C8-C9 161°; C7-C8-C9-C10 -169° | 0.94
4: N6-C7-C8-C9 73°; C7-C8-C9-C10 -174° | 1.12
5: N6-C7-C8-C9 96°; C7-C8-C9-C10 -63° | 1.35

N#Cc1ccnc(COc2ccccc2)c1

1: N6-C7-C8-O9 -162°; C7-C8-O9-C10 74°; C8-O9-C10-C11 1° | 0.00
2: N6-C7-C8-O9 -163°; C7-C8-O9-C10 75°; C8-O9-C10-C11 -2° | 0.00
3: N6-C7-C8-O9 -166°; C7-C8-O9-C10 75°; C8-O9-C10-C11 -3° | 0.00
4: N6-C7-C8-O9 -180°; C7-C8-O9-C10 -180°; C8-O9-C10-C11 0° | 0.20

N#Cc1ccnc2cc(CO[C@@H]3OCCC[C@@H]4SCC[C@H]34)cnc12

1: C8-C9-C10-O11 124°; C9-C10-O11-C12 -66°; C10-O11-C12-O13 -60° | 0.00
2: C8-C9-C10-O11 125°; C9-C10-O11-C12 -69°; C10-O11-C12-O13 -62° | 0.04
3: C8-C9-C10-O11 118°; C9-C10-O11-C12 -64°; C10-O11-C12-O13 -59° | 0.32
4: C8-C9-C10-O11 120°; C9-C10-O11-C12 171°; C10-O11-C12-O13 -66° | 0.72
5: C8-C9-C10-O11 35°; C9-C10-O11-C12 89°; C10-O11-C12-O13 -61° | 1.36